Computed bonds broken and formed (isolated molecules, 298.15 K, bond dissociation enthalpies in kJ/mol, from a machine-learned potential, ±2 kJ/mol)

OCC=Cc1cccc(Br)c1 + hydrogen chloride (Cl) → OCC=CCl + bromobenzene (Brc1ccccc1); broken C-C in OCC=Cc1cccc(Br)c1 488.6, Cl-H in hydrogen chloride (Cl) 431.1; formed C-Cl in OCC=CCl 396.9, C-H in bromobenzene (Brc1ccccc1) 471.9; ΔH 919.7 - 868.8 = 50.9 kJ/mol

OCCC=Cc1cccc(C2CC2)c1 + chlorine (ClCl) → OCCCl + ClC=Cc1cccc(C2CC2)c1; broken C-C in OCCC=Cc1cccc(C2CC2)c1 424.2, Cl-Cl in chlorine (ClCl) 242.0; formed C-Cl in OCCCl 360.0, C-Cl in ClC=Cc1cccc(C2CC2)c1 395.7; ΔH 666.2 - 755.7 = -89.5 kJ/mol